**Computed reaction thermochemistry (isolated molecules, 298.15 K, ±0.04 eV)**

| reaction | type | ΔH (eV) | Gibbs energy of reaction (eV) | log10 K |
| --- | --- | --- | --- | --- |
| COc1ccc2cc(Br)oc2c1 + chlorine (ClCl) ⇌ COc1ccc2cc(Br)oc2c1Cl + hydrogen chloride (Cl) | chlorination of the aromatic ring | -1.082 | -1.059 | 17.9 |
| COc1ccc2cc(Br)oc2c1 + nitric acid (O[N+](=O)[O-]) ⇌ COc1cc([N+](=O)[O-])c2cc(Br)oc2c1 + water (O) | nitration of the aromatic ring with nitric acid | -1.292 | -1.228 | 20.8 |
| COc1ccc2cc(C(=O)O)oc2c1 + nitric acid (O[N+](=O)[O-]) ⇌ COc1ccc2c([N+](=O)[O-])c(C(=O)O)oc2c1 + water (O) | nitration of the aromatic ring with nitric acid | -0.991 | -0.903 | 15.3 |
| COc1ccc2cc(C(=O)O)oc2c1 + chlorine (ClCl) ⇌ O=C(O)c1cc2ccc(OCCl)cc2o1 + hydrogen chloride (Cl) | chlorination of a saturated carbon | -1.281 | -1.250 | 21.1 |
| COc1ccc2cc(C(C)C)oc2c1 + nitric acid (O[N+](=O)[O-]) ⇌ COc1ccc2cc(C(C)C)oc2c1[N+](=O)[O-] + water (O) | nitration of the aromatic ring with nitric acid | -0.936 | -0.888 | 15.0 |
| COc1ccc2cc(C(C)C)oc2c1 + chlorine (ClCl) ⇌ COc1ccc2cc(C(C)CCl)oc2c1 + hydrogen chloride (Cl) | chlorination of a saturated carbon | -1.234 | -1.208 | 20.4 |
| COc1ccc2cc(C3CC3)oc2c1 + chlorine (ClCl) ⇌ COc1ccc2cc(C3CC3Cl)oc2c1 + hydrogen chloride (Cl) | chlorination of a saturated carbon | -1.208 | -1.180 | 19.9 |
| COc1ccc2cc(C3CC3)oc2c1 + hydrogen ([H][H]) ⇌ COc1ccc2cc(C(C)C)oc2c1 | opening of the three-membered ring with hydrogen | -1.643 | -1.294 | 21.9 |
| COc1ccc2cc(C=O)oc2c1 + nitric acid (O[N+](=O)[O-]) ⇌ COc1cc([N+](=O)[O-])c2cc(C=O)oc2c1 + water (O) | nitration of the aromatic ring with nitric acid | -1.247 | -1.184 | 20.0 |
| COc1ccc2cc(C=O)oc2c1 + methane (C) ⇌ formaldehyde (C=O) + COc1ccc2cc(C)oc2c1 | exchange of groups with methane | 0.408 | 0.343 | -5.8 |
| COc1ccc2cc(CN)oc2c1 + chlorine (ClCl) ⇌ COc1ccc2c(Cl)c(CN)oc2c1 + hydrogen chloride (Cl) | chlorination of the aromatic ring | -1.180 | -1.164 | 19.7 |
| COc1ccc2cc(CN)oc2c1 + nitric acid (O[N+](=O)[O-]) ⇌ COc1ccc2c([N+](=O)[O-])c(CN)oc2c1 + water (O) | nitration of the aromatic ring with nitric acid | -1.256 | -1.175 | 19.9 |
| COc1ccc2cc(N(C)C)oc2c1 + chlorine (ClCl) ⇌ COc1cc(Cl)c2cc(N(C)C)oc2c1 + hydrogen chloride (Cl) | chlorination of the aromatic ring | -1.298 | -1.279 | 21.6 |
| COc1ccc2cc(N(C)C)oc2c1 + chlorine (ClCl) ⇌ CN(C)c1cc2ccc(OCCl)cc2o1 + hydrogen chloride (Cl) | chlorination of a saturated carbon | -1.326 | -1.296 | 21.9 |
| COc1ccc2cc(NC(C)=O)oc2c1 + chlorine (ClCl) ⇌ COc1ccc2c(Cl)c(NC(C)=O)oc2c1 + hydrogen chloride (Cl) | chlorination of the aromatic ring | -1.026 | -0.987 | 16.7 |
| COc1ccc2cc(NC(C)=O)oc2c1 + chlorine (ClCl) ⇌ CC(=O)Nc1cc2ccc(OCCl)cc2o1 + hydrogen chloride (Cl) | chlorination of a saturated carbon | -1.316 | -1.284 | 21.7 |